Proton affinities (computed, isolated molecules, 298.15 K, ±0.4 kcal/mol):

C=C(C)CN=CS(C)=O

ion formed: atom, proton affinity (kcal/mol)
- C=C(C)C[NH+]=CS(C)=O: N, 222.1
- C=C(C)CN=CS(C)=[OH+]: O, 216.5

C=CC=NC

- C=CC=[NH+]C: N, 223.9

C=CC=NCC#N

- C=CC=[NH+]CC#N: N, 210.7
- C=CC=NCC#[NH+]: N, 190.2

C=CC=NCC(C)=O

- C=CC=[NH+]CC(C)=O: N, 226.6

C=CC=NCCl

- C=CC=[NH+]CCl: N, 217.0

C=CCC=NCC

- C=CCC=[NH+]CC: N, 228.4

C=CCC=NCN

- C=CCC=[NH+]CN: N, 228.4
- C=CCC=NC[NH3+]: N, 218.5

C=CCC=NCO

- C=CCC=[NH+]CO: N, 221.7
- C=CCC=NC[OH2+]: O, 189.6

C=CCCN=C

- C=CCC[NH+]=C: N, 221.1

C=NCC

- C=[NH+]CC: N, 217.8

C=NCC(=C)C

- C=[NH+]CC(=C)C: N, 218.8

C=NCC(=O)O

- C=[NH+]CC(=O)O: N, 214.2
- C=NCC(O)=[OH+]: O, 200.6